# Conformers, calculated (isolated molecules, atoms numbered as in the SMILES, hydrogens last, from a machine-learned potential, ±0.004 eV)

## CSC1CSSC1

| conformer | shape | ΔE (eV) |
| --- | --- | --- |
| 1 | C1-S2-C3-C4 169° | 0.000 |
| 2 | C1-S2-C3-C4 -70° | 0.001 |
| 3 | C1-S2-C3-C4 -64° | 0.174 |

15
CSC1CSSC1 conformer 1, 0.000 eV
C 0.879 2.168 -0.604
S 1.086 0.956 0.713
C 0.173 -0.434 0.000
C 0.465 -1.681 0.856
S -1.054 -2.682 1.036
S -2.040 -1.793 -0.541
C -1.330 -0.192 -0.102
H 1.230 1.765 -1.551
H 1.490 3.026 -0.338
H -0.156 2.488 -0.694
H 0.555 -0.608 -1.006
H 0.758 -1.407 1.869
H 1.258 -2.270 0.404
H -1.741 0.148 0.848
H -1.574 0.517 -0.892

15
CSC1CSSC1 conformer 2, 0.001 eV
C -0.106 0.010 2.094
S -1.520 0.121 0.983
C -0.714 0.005 -0.636
C 0.098 1.270 -0.961
S 1.384 0.826 -2.153
S 1.878 -0.821 -1.026
C 0.133 -1.276 -0.831
H 0.586 0.836 1.956
H -0.516 0.056 3.100
H 0.422 -0.933 1.972
H -1.556 -0.048 -1.325
H 0.577 1.668 -0.069
H -0.536 2.039 -1.400
H 0.059 -1.950 0.021
H -0.190 -1.803 -1.725

15
CSC1CSSC1 conformer 3, 0.174 eV
C -0.467 -0.076 2.118
S -1.523 -0.507 0.717
C -0.548 -0.221 -0.781
C -0.126 1.221 -1.049
S 1.443 1.586 -0.204
S 2.107 -0.402 -0.111
C 0.675 -1.111 -0.976
H -0.162 0.964 2.084
H 0.406 -0.719 2.174
H -1.097 -0.242 2.989
H -1.279 -0.495 -1.548
H -0.867 1.928 -0.683
H 0.017 1.367 -2.120
H 0.512 -2.107 -0.571
H 0.909 -1.185 -2.038

## FC(F)(F)N1CC[C@H](/N=C/[C@H]2CCCSC2)C1

| conformer | shape | ΔE (eV) |
| --- | --- | --- |
| 1 | F1-C2-N5-C6 180°; C7-C8-N9-C10 124°; N9-C10-C11-C12 112°; C10 on C11 equatorial | 0.000 |
| 2 | F1-C2-N5-C6 179°; C7-C8-N9-C10 126°; N9-C10-C11-C12 -5°; C10 on C11 equatorial | 0.009 |
| 3 | F1-C2-N5-C6 52°; C7-C8-N9-C10 116°; N9-C10-C11-C12 6° | 0.140 |
| 4 | F1-C2-N5-C6 52°; C7-C8-N9-C10 121°; N9-C10-C11-C12 8° | 0.141 |
| 5 | F1-C2-N5-C6 61°; C7-C8-N9-C10 127°; N9-C10-C11-C12 -6° | 0.182 |

## FC(F)(F)N1CC[C@H](/N=C/[C@@H]2CCCSC2)C1

| conformer | shape | ΔE (eV) |
| --- | --- | --- |
| 1 | F1-C2-N5-C6 -174°; C7-C8-N9-C10 126°; N9-C10-C11-C12 6°; C10 on C11 equatorial | 0.000 |
| 2 | F1-C2-N5-C6 -67°; C7-C8-N9-C10 123°; N9-C10-C11-C12 -119°; C10 on C11 equatorial | 0.033 |
| 3 | F1-C2-N5-C6 62°; C7-C8-N9-C10 125°; N9-C10-C11-C12 -122°; C10 on C11 equatorial | 0.033 |
| 4 | F1-C2-N5-C6 -179°; C7-C8-N9-C10 127°; N9-C10-C11-C12 -117°; C10 on C11 equatorial | 0.036 |
| 5 | F1-C2-N5-C6 58°; C7-C8-N9-C10 119°; N9-C10-C11-C12 -90°; C10 on C11 axial | 0.097 |

## FC(F)(F)N1CC[C@H](/N=C\[C@@H]2CCCSC2)C1

| conformer | shape | ΔE (eV) |
| --- | --- | --- |
| 1 | F1-C2-N5-C6 -176°; C7-C8-N9-C10 118°; N9-C10-C11-C12 -77°; C10 on C11 axial | 0.000 |
| 2 | F1-C2-N5-C6 -59°; C7-C8-N9-C10 131°; N9-C10-C11-C12 -159°; C10 on C11 axial | 0.047 |
| 3 | F1-C2-N5-C6 65°; C7-C8-N9-C10 90°; N9-C10-C11-C12 -101°; C10 on C11 axial | 0.049 |
| 4 | F1-C2-N5-C6 58°; C7-C8-N9-C10 131°; N9-C10-C11-C12 -159°; C10 on C11 axial | 0.074 |
| 5 | F1-C2-N5-C6 57°; C7-C8-N9-C10 -68°; N9-C10-C11-C12 -119°; C10 on C11 equatorial | 0.082 |

## CN[C@H]1CC[C@H]1S(N)(=O)=O

| conformer | shape | ΔE (eV) |
| --- | --- | --- |
| 1 | C1-N2-C3-C4 77°; C5-C6-S7-N8 55°; C6-S7-N8-H21 -77°; hydrogen bond N8-H···N2 2.18 Å | 0.000 |
| 2 | C1-N2-C3-C4 177°; C5-C6-S7-N8 -67°; C6-S7-N8-H21 118° | 0.008 |
| 3 | C1-N2-C3-C4 74°; C5-C6-S7-N8 41°; C6-S7-N8-H21 -82°; hydrogen bond N8-H···N2 2.23 Å | 0.024 |
| 4 | C1-N2-C3-C4 170°; C5-C6-S7-N8 61°; C6-S7-N8-H21 -76°; hydrogen bond N8-H···N2 2.16 Å | 0.038 |
| 5 | C1-N2-C3-C4 176°; C5-C6-S7-N8 -67°; C6-S7-N8-H21 -68° | 0.052 |

## CN[C@H]1CC[C@@H]1S(N)(=O)=O

| conformer | shape | ΔE (eV) |
| --- | --- | --- |
| 1 | C1-N2-C3-C4 -178°; C5-C6-S7-N8 64°; C6-S7-N8-H21 -115° | 0.000 |
| 2 | C1-N2-C3-C4 75°; C5-C6-S7-N8 75°; C6-S7-N8-H21 113° | 0.002 |
| 3 | C1-N2-C3-C4 76°; C5-C6-S7-N8 -48°; C6-S7-N8-H21 117° | 0.018 |
| 4 | C1-N2-C3-C4 -177°; C5-C6-S7-N8 -56°; C6-S7-N8-H21 -118° | 0.025 |
| 5 | C1-N2-C3-C4 76°; C5-C6-S7-N8 75°; C6-S7-N8-H21 -69° | 0.051 |